Distorted molecules: calculated positions (Å), displacements from the relaxed shape (Å), forces (kJ/mol/Å, ±0.9) and work on the way back, half of force times distance (kJ/mol); atoms in the order of the SMILES, hydrogens last

# F[SiH2]OCc1ccco1

16
positions, displacements, forces, work
F -0.632 2.475 -1.416 0.027 0.038 -0.072 -1053.0 472.9 -9.5 4.9
Si 0.615 1.865 -1.461 -0.162 0.109 -0.151 1196.0 -705.5 186.5 149.4
O 1.295 1.769 0.092 -0.020 0.117 -0.125 -237.2 -158.2 141.9 15.8
C 0.546 0.903 1.254 -0.141 -0.004 -0.007 318.8 -272.9 -542.0 20.0
C -0.172 -0.340 0.750 -0.164 -0.035 -0.018 3063.9 1070.5 736.5 276.6
C -1.160 -0.639 0.443 0.152 -0.067 -0.056 -2923.7 -772.8 -527.8 181.5
C -1.412 -2.026 0.034 -0.064 -0.138 0.093 1536.3 591.2 444.5 69.3
C -0.024 -2.216 -0.103 0.037 0.098 -0.015 140.1 -514.3 -178.3 21.3
O 1.030 -1.258 0.396 0.259 0.107 -0.018 -762.7 -214.8 -117.9 109.2
H 1.637 2.647 -2.097 -0.082 0.011 -0.094 12.9 52.6 -57.1 -2.4
H 0.781 0.364 -1.934 0.148 -0.079 0.017 -90.4 145.7 1.3 12.4
H -0.101 1.445 1.701 -0.063 -0.100 -0.063 -383.5 421.1 279.6 17.8
H 1.309 0.552 1.882 -0.160 -0.085 -0.085 115.9 6.7 66.6 12.4
H -2.088 -0.193 0.783 0.052 -0.289 0.117 22.0 106.9 -32.1 16.8
H -2.166 -2.285 -0.351 0.043 0.154 0.040 -971.3 -432.9 -509.5 64.4
H 0.337 -3.202 -0.615 -0.069 0.023 -0.205 15.8 203.9 117.5 10.2

Sum of the work: 979.5 kJ/mol. Energy above the relaxed shape: 894.7 kJ/mol

# N[C@H]1C=C[C@H](B(O)O)C=C1

20
positions, displacements, forces, work
N -0.931 -2.824 -0.951 0.141 -0.105 -0.071 -477.1 -173.1 951.6 58.3
C -0.728 -1.581 0.065 0.093 -0.040 0.103 -414.0 123.4 -903.9 68.3
C 0.595 -1.455 0.206 -0.064 -0.014 0.016 562.1 60.4 33.2 18.1
C 1.461 -0.494 -0.020 0.091 -0.168 -0.016 -628.2 484.4 -208.4 67.6
C 0.840 1.049 -0.439 0.070 0.059 -0.059 145.2 -353.3 100.2 8.3
B 0.783 1.969 0.871 -0.003 -0.043 0.032 12.5 284.2 -781.1 18.6
O 0.745 3.323 0.528 -0.003 -0.022 -0.041 -17.4 124.8 319.6 7.9
O 0.909 1.580 2.027 0.115 -0.020 -0.110 -28.1 -470.2 815.3 41.8
C -0.535 0.697 -0.795 0.130 -0.148 0.008 -151.3 754.2 -276.7 66.8
C -1.357 -0.269 -0.652 0.021 -0.002 -0.041 206.2 -489.2 269.9 2.9
H -2.007 -2.847 -0.987 0.060 0.032 -0.019 194.6 -42.8 -6.2 -5.2
H -0.717 -2.466 -1.730 0.006 0.070 0.084 233.4 345.3 -751.5 18.8
H -1.171 -1.636 0.919 0.142 0.118 0.002 -306.0 -144.5 492.7 29.8
H 1.024 -2.359 0.397 -0.129 0.002 -0.079 137.7 -244.8 108.3 13.4
H 2.373 -0.423 0.260 -0.070 -0.068 0.109 594.2 -50.4 133.4 11.8
H 1.424 1.587 -1.245 0.086 0.139 -0.051 -75.8 -85.3 73.4 11.1
H 0.716 3.913 1.395 0.008 0.042 0.024 8.4 -179.8 -266.8 6.9
H 0.750 0.591 2.269 -0.072 -0.051 0.064 67.9 268.0 -103.7 12.6
H -1.100 1.727 -1.215 0.034 0.012 0.031 130.4 -242.9 61.8 -1.7
H -2.348 -0.343 -0.912 0.070 -0.049 0.002 -194.6 31.9 -61.0 7.7

Sum of the work: 463.6 kJ/mol. Energy above the relaxed shape: 475.7 kJ/mol

# C#C/C=C\C(=C)CF

15
positions, displacements, forces, work
C -2.982 0.098 -1.118 -0.178 0.061 0.008 696.0 -406.1 369.6 72.9
C -1.887 -0.410 -0.664 0.078 0.195 -0.124 -334.1 -106.6 78.6 28.3
C -1.049 -1.453 0.215 -0.007 -0.015 0.063 82.7 374.0 -211.9 9.8
C 0.277 -1.087 0.528 0.060 0.048 0.000 -264.8 -495.0 120.1 19.8
C 0.973 0.111 0.436 -0.001 0.012 0.092 254.5 309.1 -2.1 -1.6
C 2.284 0.160 0.871 0.054 -0.010 0.063 -323.8 -262.1 -28.4 8.3
C 0.359 1.385 -0.189 0.018 0.118 0.164 20.5 -517.3 -429.7 65.6
F 1.202 2.362 -0.364 -0.021 0.030 0.048 175.8 220.2 66.2 -3.0
H -3.544 0.686 -1.668 -0.016 0.068 -0.025 -246.4 234.1 -218.7 -12.7
H -1.507 -2.434 0.392 -0.097 -0.008 -0.002 40.1 58.4 -14.9 2.2
H 0.853 -1.986 1.010 0.092 -0.072 -0.037 -90.0 184.3 -73.3 9.4
H 2.672 -0.741 1.305 0.000 -0.062 -0.003 24.9 -21.8 13.8 -0.7
H 2.927 0.918 0.695 0.106 -0.146 0.002 156.2 248.7 -32.3 9.9
H 0.104 1.028 -1.324 0.044 0.018 0.050 4.1 66.4 242.6 -6.8
H -0.531 1.606 0.265 0.020 0.004 0.090 -195.6 113.4 120.5 -3.7

Sum of the work: 197.7 kJ/mol. Energy above the relaxed shape: 203.1 kJ/mol

# [N-]=[N+]=NCCc1ccc(F)cc1

20
positions, displacements, forces, work
N 2.353 0.979 -1.602 0.068 -0.116 0.011 195.6 -92.8 -20.5 -11.9
N 1.376 1.498 -1.620 0.103 -0.098 -0.115 -576.0 325.9 88.4 50.7
N 0.228 2.318 -1.458 -0.019 0.050 -0.082 326.8 -262.4 -111.7 5.1
C -1.030 1.490 -1.615 -0.022 -0.027 -0.057 280.3 31.8 316.4 12.5
C -1.449 0.957 -0.230 0.080 0.005 0.008 -211.9 123.8 155.8 7.5
C -0.495 -0.097 0.463 0.091 -0.042 0.104 -807.4 423.9 -642.5 79.0
C -0.550 -1.302 0.019 0.053 0.081 0.086 -606.6 -330.1 -616.8 56.0
C 0.256 -2.255 0.318 -0.049 0.056 -0.109 557.5 -488.5 351.3 46.5
C 1.218 -1.916 1.249 -0.019 -0.030 -0.108 85.1 131.0 256.8 16.6
F 2.113 -2.831 1.938 -0.007 -0.056 0.098 -208.6 203.0 -195.2 14.5
C 1.140 -0.531 1.718 -0.147 0.050 -0.090 1333.9 -1118.3 794.6 161.8
C 0.372 0.279 1.290 0.006 -0.050 -0.013 -268.9 661.9 -35.3 17.1
H -1.708 2.161 -1.986 0.014 -0.069 -0.023 -176.0 167.5 -59.6 6.3
H -0.962 0.725 -2.317 -0.091 0.008 -0.029 43.8 -149.2 -108.8 1.0
H -1.716 1.841 0.588 -0.033 0.063 0.133 106.8 -180.8 -219.8 22.1
H -2.502 0.620 -0.502 -0.002 0.127 -0.074 112.2 -53.9 89.3 6.8
H -1.323 -1.760 -0.774 0.016 -0.058 0.021 107.1 196.8 160.8 3.2
H 0.235 -3.299 0.102 -0.062 0.043 -0.005 -50.2 -36.6 -83.1 -1.0
H 2.015 -0.294 2.621 -0.016 -0.001 0.085 -251.5 -49.9 -265.7 9.3
H 0.476 1.209 1.552 0.083 -0.148 -0.089 7.8 496.6 145.6 42.9

Sum of the work: 546.1 kJ/mol. Energy above the relaxed shape: 541.2 kJ/mol